## Bond dissociation enthalpies, computed (isolated molecules, 298.15 K, from a machine-learned potential, ±0.03 eV)

### Nc1ccc(C(Cl)CC(=O)O)cc1

bond  radicals formed                   bond dissociation enthalpy (eV)
C-H   Nc1[c]cc(C(Cl)CC(=O)O)cc1 + [H]   4.921
C-H   Nc1c[c]c(C(Cl)CC(=O)O)cc1 + [H]   4.896
O-H   Nc1ccc(C(Cl)CC([O])=O)cc1 + [H]   4.785
C-O   Nc1ccc(C(Cl)C[C]=O)cc1 + [OH]     4.753
C-N   [NH2] + O=C(O)CC(Cl)c1cc[c]cc1    4.543
C-C   Nc1cc[c]cc1 + O=C(O)C[CH]Cl       4.420
C-H   Nc1ccc(C(Cl)[CH]C(=O)O)cc1 + [H]  4.120
C-C   [CH2]C(Cl)c1ccc(N)cc1 + O=[C]O    3.999
N-H   [NH]c1ccc(C(Cl)CC(=O)O)cc1 + [H]  3.955
C-H   Nc1ccc([C](Cl)CC(=O)O)cc1 + [H]   3.767
C-C   Nc1ccc([CH]Cl)cc1 + [CH2]C(=O)O   3.129
C-Cl  Nc1ccc([CH]CC(=O)O)cc1 + [Cl]     3.111

### Nc1ccc(CC(Cl)c2ccc(Cl)cc2)cc1

bond  radicals formed                         bond dissociation enthalpy (eV)
C-H   Nc1ccc(CC(Cl)c2c[c]c(Cl)cc2)cc1 + [H]   4.966
C-H   Nc1ccc(CC(Cl)c2[c]cc(Cl)cc2)cc1 + [H]   4.918
C-H   Nc1[c]cc(CC(Cl)c2ccc(Cl)cc2)cc1 + [H]   4.909
C-H   Nc1c[c]c(CC(Cl)c2ccc(Cl)cc2)cc1 + [H]   4.873
C-C   Nc1cc[c]cc1 + [CH2]C(Cl)c1ccc(Cl)cc1    4.566
C-N   [NH2] + Clc1ccc(C(Cl)Cc2cc[c]cc2)cc1    4.529
C-C   Nc1ccc(C[CH]Cl)cc1 + Clc1cc[c]cc1       4.437
C-Cl  Nc1ccc(CC(Cl)c2cc[c]cc2)cc1 + [Cl]      4.215
N-H   [NH]c1ccc(CC(Cl)c2ccc(Cl)cc2)cc1 + [H]  3.937
C-H   Nc1ccc([CH]C(Cl)c2ccc(Cl)cc2)cc1 + [H]  3.824
C-H   Nc1ccc(C[C](Cl)c2ccc(Cl)cc2)cc1 + [H]   3.804
C-Cl  Nc1ccc(C[CH]c2ccc(Cl)cc2)cc1 + [Cl]     3.209
C-C   [CH2]c1ccc(N)cc1 + Cl[CH]c1ccc(Cl)cc1   2.834